Enthalpies of isomers of C10H15OP (calculated, gas phase, 298.15 K, ±0.02 eV)

isomer	enthalpy above the lowest of these (eV)
C#CC/C=C\O[C@H](C=C)P(C)C	5.122
C=CO[C@H](C#CC)/C=C/P(C)C	4.963
C=C[C@H](O/C=C\C#CC)P(C)C	4.801
C=C/C=C(\CC=C)C(=O)P(C)C	3.427
CC(C)[P@H]COc1ccccc1	2.428
CP(C)CCOc1ccccc1	2.056
CP(C)(=O)CCc1ccccc1	0.105
Cc1ccc(CP(C)(C)=O)cc1	0.000